Isomers, calculated (gas phase, 298.15 K):

**C17H21F3N2O2 (±1.4 kJ/mol)**

isomer: ΔH relative to the lowest isomer listed (kJ/mol)
COc1cc(CN)c(C=O)cc1/C=N\[C@@H]1CCC[C@@H](C(F)(F)F)C1: 25
COc1cc(CN)c(C=O)cc1/C=N\[C@@H]1CCC[C@H](C(F)(F)F)C1: 21
COc1cc(CN)c(C=O)cc1/C=N/[C@@H]1CCC[C@@H](C(F)(F)F)C1: 0
COc1cc(CN)c(C=O)cc1/C=N/[C@@H]1CCC[C@H](C(F)(F)F)C1: 0

**C10H13NO2 (±1 kJ/mol)**

C#CC/C=C/N[C@@H](C=C)C(=O)OC: 2
C#CC/C=C\N[C@@H](C=C)C(=O)OC: 0

**C5H8N2O (±0.8 kJ/mol)**

COC/C=N\CC#N: 8
COC/C=N/CC#N: 0

**C10H19BO3 (±3 kJ/mol)**

CO[C@@]1(B(O)O)CC[C@H]2CCCC[C@@H]21: 17
OB(O)[C@@H]1CCC[C@@H]2OCCCC[C@H]21: 7
OB(O)[C@@H]1CCC[C@@H]2CCCO[C@@H]2C1: 5
C[C@@]12CCOC[C@H]1CC[C@H](B(O)O)C2: 0

**C12H16N2OSi (±3 kJ/mol)**

C[Si](C)(C)C[C@@H](N=O)c1ccc(C#N)cc1: 218
C[Si](C)(C)[C@@H](Cc1ccc(C#N)cc1)N=O: 217
C[Si](C)(C)C/C(=N\O)c1ccc(C#N)cc1: 133
CC(=O)n1cc2ncccc2c1[Si](C)(C)C: 0

**C7H11FO4 (±2 kJ/mol)**

COCCC(=O)OC(=O)CCF: 72
COC(=O)CC(=O)C[C@@H](O)CF: 51
O=C(CCF)OC(=O)CCCO: 22
COC(=O)CC(=O)O[C@@H](C)CF: 10
CC(=O)O[C@@H](O)CC(=O)CCF: 8
COC(=O)C[C@@H](CF)OC(C)=O: 0